## Calculated reaction thermochemistry (gas phase, 298.15 K, from a machine-learned potential, ±0.03 eV)

reaction	type	reaction enthalpy (eV)
CN(C)c1cnc(C(N)=O)cn1 + ClCl → CN(CCl)c1cnc(C(N)=O)cn1 + Cl	chlorination of a saturated carbon	-1.376
CN(C)c1cnc(C(N)=O)cn1 + ClCl → CN(C)c1ncc(C(N)=O)nc1Cl + Cl	chlorination of the aromatic ring	-1.142
CC(=O)C1CCCC(CN)N1 + CN → CN=C(C)C1CCCC(CN)N1 + O	imine formation with methylamine	0.020
CC(=O)C1CCCC(CN)N1 + C → CC(=O)C1CCCC(C)N1 + CN	exchange of groups with methane	0.230
COC(=O)C(O)C1CC1 + C → CC(O)C1CC1 + COC=O	exchange of groups with methane	0.357
COC(=O)C(O)C1CC1 + ClCl → COC(=O)C(O)C1CC1Cl + Cl	chlorination of a saturated carbon	-1.170
CC#CCC(=O)O + C → C#CC + CCC(=O)O	exchange of groups with methane	0.121
CC#CCC(=O)O → CC#CC + O=C=O	loss of carbon dioxide	-0.432
CN(C)CC(C)(C)CN + ClCl → CN(C)CC(C)(C)C(N)Cl + Cl	chlorination of a saturated carbon	-1.552
CN(C)CC(C)(C)CN + ClCl → CN(CCl)CC(C)(C)CN + Cl	chlorination of a saturated carbon	-1.493
CC(=O)NCC(O)CC(=O)O + C → CCC(O)CNC(C)=O + O=CO	exchange of groups with methane	0.541
CC(=O)NCC(O)CC(=O)O + CO → COC(=O)CC(O)CNC(C)=O + O	esterification with methanol	-0.178